## Electron affinities of radicals, calculated (isolated molecules, 298.15 K, machine-learned potential, ±0.5 kcal/mol)

| radical | anion | electron affinity (kcal/mol) |
| --- | --- | --- |
| N#Cc1cnc([S])cn1 | N#Cc1cnc([S-])cn1 | 82.5 |
| [NH]Cc1cnc(N)cn1 | [NH-]Cc1cnc(N)cn1 | 25.5 |
| [NH]c1cnc(CN)cn1 | [NH-]c1cnc(CN)cn1 | 54.7 |
| [NH]Cc1cnc(S)cn1 | [NH-]Cc1cnc(S)cn1 | 32.2 |
| NCc1cnc([S])cn1 | NCc1cnc([S-])cn1 | 67.6 |
| [NH]Cc1cnccn1 | [NH-]Cc1cnccn1 | 30.0 |
| [NH]c1cnc(C=O)cn1 | [NH-]c1cnc(C=O)cn1 | 70.8 |
| Nc1cnc(C[O])cn1 | Nc1cnc(C[O-])cn1 | 51.1 |
| [NH]c1cnc(F)cn1 | [NH-]c1cnc(F)cn1 | 54.1 |